# Computed isomers of C16H28F3N3OS (gas phase, 298.15 K, ±0.015 eV)

| isomer | relative enthalpy (eV) |
| --- | --- |
| CC(C)(C)[C@@]12SCNC[C@@H]1[C@@H](N)[C@@H]1NCCCC[C@@]12OC(F)(F)F | 0.245 |
| CC(C)(C)[C@@]12SCNC[C@@H]1[C@H](N)[C@H]1NCCCC[C@]12OC(F)(F)F | 0.207 |
| CC(C)(C)[C@@]12SCNC[C@@H]1[C@H](N)[C@@H]1NCCCC[C@@]12OC(F)(F)F | 0.071 |
| CC(C)(C)[C@@]12SCNC[C@@H]1[C@@H](N)[C@@H]1NCCCC[C@]12OC(F)(F)F | 0.000 |